Reaction thermochemistry, computed (isolated molecules, 298.15 K, from a machine-learned potential, ±3 kJ/mol)

reaction	type	reaction enthalpy (kJ/mol)	Gibbs energy of reaction (kJ/mol)
NC(=O)CC(=O)NCC(=O)O + C (methane) → CCC(N)=O + O=CNCC(=O)O	exchange of groups with methane	44	29
NC(=O)CC(=O)NCC(=O)O + O (water) → N (ammonia) + O=C(O)CNC(=O)CC(=O)O	hydrolysis of the C(=O)-N bond	15	15
NC(=O)CC(=O)NCC(F)(F)F + C (methane) → CC(F)(F)F + CNC(=O)CC(N)=O	exchange of groups with methane	2	-7
NC(=O)CC(=O)NCC(F)(F)F + O (water) → NC(=O)CC(=O)O + NCC(F)(F)F	hydrolysis of the C(=O)-N bond	22	16
NC(=O)CC(=O)NCCO + C (methane) → CCO (ethanol) + CNC(=O)CC(N)=O	exchange of groups with methane	25	11
NC(=O)CC(=O)NCCO + ClCl (chlorine) → NC(=O)CC(=O)NCC(O)Cl + Cl (hydrogen chloride)	chlorination of a saturated carbon	-148	-143
NC(=O)CC(=O)NCCc1ccccc1 + ClCl (chlorine) → NC(=O)CC(=O)NCCc1ccc(Cl)cc1 + Cl (hydrogen chloride)	chlorination of the aromatic ring	-122	-119
NC(=O)CC(=O)NCCc1ccccc1 + O (water) → N (ammonia) + O=C(O)CC(=O)NCCc1ccccc1	hydrolysis of the C(=O)-N bond	12	13
NC(=O)CC(=O)NCCl + O (water) → NC(=O)CC(=O)O + NCCl	hydrolysis of the C(=O)-N bond	15	9
NC(=O)CC(=O)NCCl + ClCl (chlorine) → NC(=O)CC(=O)NC(Cl)Cl + Cl (hydrogen chloride)	chlorination of a saturated carbon	-107	-104
NC(=O)CC(=O)NC[N+](=O)[O-] + ClCl (chlorine) → NC(=O)C(Cl)C(=O)NC[N+](=O)[O-] + Cl (hydrogen chloride)	chlorination of a saturated carbon	-95	-91
NC(=O)CC(=O)NC[N+](=O)[O-] + C (methane) → CCC(N)=O + O=CNC[N+](=O)[O-]	exchange of groups with methane	50	34
NC(=O)CC(=O)NCc1ccc(C(F)(F)F)cc1 + C (methane) → Cc1ccc(CNC(=O)CC(N)=O)cc1 + FC(F)F (fluoroform)	exchange of groups with methane	25	13
NC(=O)CC(=O)NCc1ccc(C(F)(F)F)cc1 + ClCl (chlorine) → NC(=O)CC(=O)NCc1ccc(C(F)(F)F)cc1Cl + Cl (hydrogen chloride)	chlorination of the aromatic ring	-122	-118
NC(=O)CC(=O)NCc1ccccc1 + C (methane) → CCC(=O)NCc1ccccc1 + NC=O (formamide)	exchange of groups with methane	43	30
NC(=O)CC(=O)NCc1ccccc1 + ClCl (chlorine) → NC(=O)CC(=O)NCc1ccccc1Cl + Cl (hydrogen chloride)	chlorination of the aromatic ring	-129	-125
NC(=O)CNC(=O)CBr + O (water) → N (ammonia) + O=C(O)CNC(=O)CBr	hydrolysis of the C(=O)-N bond	10	7
NC(=O)CNC(=O)CBr + ClCl (chlorine) → NC(=O)CNC(=O)C(Cl)Br + Cl (hydrogen chloride)	chlorination of a saturated carbon	-97	-93
NC(=O)CNC(=O)CC(F)(F)F + ClCl (chlorine) → NC(=O)C(Cl)NC(=O)CC(F)(F)F + Cl (hydrogen chloride)	chlorination of a saturated carbon	-117	-116
NC(=O)CNC(=O)CC(F)(F)F + ClCl (chlorine) → NC(=O)CNC(=O)C(Cl)C(F)(F)F + Cl (hydrogen chloride)	chlorination of a saturated carbon	-94	-91
NC(=O)CNC(=O)CC1CC1 + O (water) → NCC(N)=O + O=C(O)CC1CC1 (carboxymethylcyclopropane)	hydrolysis of the C(=O)-N bond	25	16
NC(=O)CNC(=O)CC1CC1 + [H][H] (hydrogen) → CC(C)CC(=O)NCC(N)=O	opening of the three-membered ring with hydrogen	-163	-129
NC(=O)CNC(=O)CCc1ccccc1 + O[N+](=O)[O-] (nitric acid) → NC(=O)CNC(=O)CCc1cccc([N+](=O)[O-])c1 + O (water)	nitration of the aromatic ring with nitric acid	-135	-127
NC(=O)CNC(=O)CCc1ccccc1 + ClCl (chlorine) → NC(=O)CNC(=O)CCc1cccc(Cl)c1 + Cl (hydrogen chloride)	chlorination of the aromatic ring	-122	-121